Calculated deprotonation enthalpy by substituent (gas phase, 298.15 K, ±0.03 eV)

| substituent | molecule | product | deprotonation enthalpy (eV) |
| --- | --- | --- | --- |
| nitro | CC(C)c1cccc(C(=O)NC[N+](=O)[O-])c1 | CC(C)c1cccc(C(=O)[N-]C[N+](=O)[O-])c1 | 14.692 |
| trifluoromethyl | CC(C)c1cccc(C(=O)NCC(F)(F)F)c1 | CC(C)c1cccc(C(=O)[N-]CC(F)(F)F)c1 | 14.814 |
| hydroxymethyl | CC(C)c1cccc(C(=O)NCCO)c1 | CC(C)c1cccc(C(=O)[N-]CCO)c1 | 14.943 |
| acetamido | CC(=O)NCNC(=O)c1cccc(C(C)C)c1 | CC(=O)NC[N-]C(=O)c1cccc(C(C)C)c1 | 14.947 |
| tert-butyl | CC(C)c1cccc(C(=O)NCC(C)(C)C)c1 | CC(C)c1cccc(C(=O)[N-]CC(C)(C)C)c1 | 15.225 |